Computed electron affinities of radicals (gas phase, 298.15 K, ±2 kJ/mol)

| radical | anion | electron affinity (kJ/mol) |
| --- | --- | --- |
| [NH]c1cnccc1C(N)=O | [NH-]c1cnccc1C(N)=O | 212 |
| NC(=O)c1ccncc1[S] | NC(=O)c1ccncc1[S-] | 313 |
| [NH]C(=O)c1ccncc1Cl | [NH-]C(=O)c1ccncc1Cl | 328 |
| [NH]C(=O)c1ccncc1N | [NH-]C(=O)c1ccncc1N | 332 |